## Bond lengths and angles, computed (gas phase, atoms numbered as in the SMILES, hydrogens last)

### CC(=O)OCC(=O)/C=C/CC(N)=O

bond,length (Å)
C1-C2,1.494
C2=O3,1.203
C2-O4,1.354
O4-C5,1.426
C5-C6,1.524
C6=O7,1.214
C6-C8,1.477
C8=C9,1.337
C9-C10,1.493
C10-C11,1.521
C11-N12,1.356
C11=O13,1.216

angle,value (degrees)
C1-C2-O3,126.7
C1-C2-O4,111.1
O3-C2-O4,122.2
C2-O4-C5,114.3
O4-C5-C6,116.1
C5-C6-O7,117.7
C5-C6-C8,122.1
O7-C6-C8,120.1
C6-C8-C9,125.6
C8-C9-C10,122.9
C9-C10-C11,111.2
C10-C11-N12,114.9
C10-C11-O13,122.6
N12-C11-O13,122.4

### CC(=O)OCC(=O)/C=C\CF

bond,length (Å)
C1-C2,1.495
C2=O3,1.202
C2-O4,1.356
O4-C5,1.412
C5-C6,1.518
C6=O7,1.214
C6-C8,1.474
C8=C9,1.339
C9-C10,1.493
C10-F11,1.389

angle,value (degrees)
C1-C2-O3,126.4
C1-C2-O4,110.8
O3-C2-O4,122.9
C2-O4-C5,114.1
O4-C5-C6,111.5
C5-C6-O7,121.5
C5-C6-C8,115.6
O7-C6-C8,122.9
C6-C8-C9,122.2
C8-C9-C10,126.1
C9-C10-F11,108.3

### CC(=O)OCC(=O)/C=C\CN

bond,length (Å)
C1-C2,1.495
C2=O3,1.202
C2-O4,1.354
O4-C5,1.413
C5-C6,1.521
C6=O7,1.213
C6-C8,1.474
C8=C9,1.341
C9-C10,1.496
C10-N11,1.464

angle,value (degrees)
C1-C2-O3,126.1
C1-C2-O4,110.9
O3-C2-O4,123.0
C2-O4-C5,114.0
O4-C5-C6,111.4
C5-C6-O7,121.1
C5-C6-C8,114.9
O7-C6-C8,124.0
C6-C8-C9,123.8
C8-C9-C10,127.1
C9-C10-N11,109.3

### CC(=O)OC/C=C/C(=O)CC#N

bond,length (Å)
C1-C2,1.497
C2=O3,1.202
C2-O4,1.354
O4-C5,1.425
C5-C6,1.489
C6=C7,1.334
C7-C8,1.477
C8=O9,1.210
C8-C10,1.532
C10-C11,1.459
C11#N12,1.156

angle,value (degrees)
C1-C2-O3,126.1
C1-C2-O4,110.6
O3-C2-O4,123.3
C2-O4-C5,115.6
O4-C5-C6,112.9
C5-C6-C7,125.0
C6-C7-C8,120.2
C7-C8-O9,123.8
C7-C8-C10,117.7
O9-C8-C10,118.5
C8-C10-C11,114.4
C10-C11-N12,178.1

### CC(=O)OC/C=C\C(=O)CC(F)(F)F

bond,length (Å)
C1-C2,1.498
C2=O3,1.204
C2-O4,1.348
O4-C5,1.435
C5-C6,1.495
C6=C7,1.340
C7-C8,1.472
C8=O9,1.216
C8-C10,1.523
C10-C11,1.508
C11-F12,1.335
C11-F13,1.336
C11-F14,1.340

angle,value (degrees)
C1-C2-O3,125.8
C1-C2-O4,111.0
O3-C2-O4,123.2
C2-O4-C5,115.0
O4-C5-C6,110.6
C5-C6-C7,126.1
C6-C7-C8,122.6
C7-C8-O9,122.7
C7-C8-C10,117.7
O9-C8-C10,119.7
C8-C10-C11,112.9
C10-C11-F12,111.7
C10-C11-F13,110.8
C10-C11-F14,112.1

### CC(=O)OC/C=C\C(=O)CC1CC1

bond,length (Å)
C1-C2,1.499
C2=O3,1.204
C2-O4,1.346
O4-C5,1.437
C5-C6,1.496
C6=C7,1.339
C7-C8,1.479
C8=O9,1.218
C8-C10,1.513
C10-C11,1.498
C11-C12,1.499
C12-C13,1.506
C13-C11,1.501

angle,value (degrees)
C1-C2-O3,125.7
C1-C2-O4,111.1
O3-C2-O4,123.3
C2-O4-C5,114.9
O4-C5-C6,110.7
C5-C6-C7,125.9
C6-C7-C8,123.2
C7-C8-O9,121.8
C7-C8-C10,116.1
O9-C8-C10,122.1
C8-C10-C11,113.6
C10-C11-C12,118.9
C10-C11-C13,119.0
C12-C11-C13,60.3